Computed conformers of CC(=O)Nc1cc([N+](=O)[O-])oc1C(C)C (gas phase, atoms numbered as in the SMILES, hydrogens last, machine-learned potential, ±0.4 kJ/mol):

conformer	shape	relative energy (kJ/mol)
1	C1-C2-N4-C5 -174°; C2-N4-C5-C6 125°; C6-C7-N8-O9 -180°; O11-C12-C13-C14 57°	0.00
2	C1-C2-N4-C5 -178°; C2-N4-C5-C6 -1°; C6-C7-N8-O9 0°; O11-C12-C13-C14 -62°	2.13
3	C1-C2-N4-C5 -177°; C2-N4-C5-C6 -2°; C6-C7-N8-O9 0°; O11-C12-C13-C14 117°	7.35
4	C1-C2-N4-C5 0°; C2-N4-C5-C6 0°; C6-C7-N8-O9 -180°; O11-C12-C13-C14 -62°	16.12